Computed positions (Å), relaxed molecules. Atoms in the order of the SMILES, hydrogens last

## NC(=O)CC(=O)CC(=O)OO

{"atoms": ["N", "C", "O", "C", "C", "O", "C", "C", "O", "O", "O", "H", "H", "H", "H", "H", "H", "H"],
 "positions": [[0.454, 2.114, 2.016], [0.109, 1.167, 1.113], [-0.976, 1.152, 0.561], [1.18, 0.136, 0.82], [0.636, -1.269, 0.661], [1.135, -2.188, 1.266], [-0.555, -1.527, -0.246], [-0.574, -0.708, -1.501], [0.377, -0.211, -2.058], [-1.815, -0.643, -1.999], [-1.82, 0.072, -3.246], [1.348, 2.121, 2.464], [-0.203, 2.85, 2.207], [1.633, 0.419, -0.133], [1.95, 0.104, 1.587], [-0.534, -2.582, -0.517], [-1.47, -1.334, 0.31], [-0.876, 0.324, -3.304]]}

## C=CC(=O)/C=C/[C@@H](O)P(C)C

{"atoms": ["C", "C", "C", "O", "C", "C", "C", "O", "P", "C", "C", "H", "H", "H", "H", "H", "H", "H", "H", "H", "H", "H", "H", "H"],
 "positions": [[3.767, 0.323, -1.506], [2.959, 1.387, -1.492], [1.499, 1.357, -1.24], [0.867, 2.401, -1.31], [0.842, 0.07, -0.908], [-0.485, 0.024, -0.757], [-1.255, -1.185, -0.389], [-0.41, -2.323, -0.451], [-2.023, -1.101, 1.321], [-0.631, -0.41, 2.293], [-3.089, 0.383, 1.144], [3.41, -0.679, -1.323], [4.822, 0.438, -1.712], [3.344, 2.379, -1.688], [1.429, -0.827, -0.792], [-1.047, 0.941, -0.894], [-2.1, -1.287, -1.082], [-0.892, -3.065, -0.078], [-0.323, 0.574, 1.943], [-0.934, -0.345, 3.338], [0.216, -1.091, 2.226], [-3.867, 0.192, 0.405], [-2.527, 1.271, 0.857], [-3.576, 0.573, 2.098]]}

C7 [C@@H]: H17, O8, P9 clockwise seen from C6
C5=C6 E: C3 and C7 on opposite sides